Bond strengths (computed, isolated molecules, 298.15 K, from a machine-learned potential, ±1.9 kJ/mol)

**C[Si](C)(C)C(O)CF**

bond	radicals formed	bond dissociation enthalpy (kJ/mol)
C-F	[CH2]C(O)[Si](C)(C)C + [F]	466.8
C-H	[CH2][Si](C)(C)C(O)CF + [H]	423.6
C-H	C[Si](C)(C)C(O)[CH]F + [H]	418.9
O-H	C[Si](C)(C)C([O])CF + [H]	406.0
C-Si	[CH3] + C[Si](C)C(O)CF	389.4
C-H	C[Si](C)(C)[C](O)CF + [H]	374.8
C-O	C[Si](C)(C)[CH]CF + [OH]	374.1
C-C	C[Si](C)(C)[CH]O + [CH2]F	353.6
C-Si	C[Si](C)C + O[CH]CF	347.9

**C[Si](C)(C)C(O)COc1ccccc1**

bond	radicals formed	bond dissociation enthalpy (kJ/mol)
C-H	C[Si](C)(C)C(O)COc1cc[c]cc1 + [H]	475.6
C-H	C[Si](C)(C)C(O)COc1[c]cccc1 + [H]	470.8
C-H	C[Si](C)(C)C(O)COc1c[c]ccc1 + [H]	470.4
C-O	C[Si](C)(C)C(O)C[O] + [c]1ccccc1	427.1
C-H	[CH2][Si](C)(C)C(O)COc1ccccc1 + [H]	422.3
O-H	C[Si](C)(C)C([O])COc1ccccc1 + [H]	404.4
C-H	C[Si](C)(C)C(O)[CH]Oc1ccccc1 + [H]	402.8
C-Si	[CH3] + C[Si](C)C(O)COc1ccccc1	389.2
C-O	C[Si](C)(C)[CH]COc1ccccc1 + [OH]	374.3
C-H	C[Si](C)(C)[C](O)COc1ccccc1 + [H]	372.4
C-Si	C[Si](C)C + O[CH]COc1ccccc1	349.3
C-C	C[Si](C)(C)[CH]O + [CH2]Oc1ccccc1	339.0
C-O	[CH2]C(O)[Si](C)(C)C + [O]c1ccccc1	277.2

**C[Si](C)(C)C(O)C[SiH3]**

bond	radicals formed	bond dissociation enthalpy (kJ/mol)
C-H	[CH2][Si](C)(C)C(O)C[SiH3] + [H]	422.5
O-H	C[Si](C)(C)C([O])C[SiH3] + [H]	389.7
C-H	C[Si](C)(C)C(O)[CH][SiH3] + [H]	389.2
C-Si	[CH3] + C[Si](C)C(O)C[SiH3]	387.8
Si-H	C[Si](C)(C)C(O)C[SiH2] + [H]	385.4
C-H	C[Si](C)(C)[C](O)C[SiH3] + [H]	362.3
C-O	C[Si](C)(C)[CH]C[SiH3] + [OH]	358.9
C-Si	[CH2]C(O)[Si](C)(C)C + [SiH3]	345.7
C-Si	C[Si](C)C + O[CH]C[SiH3]	336.5
C-C	C[Si](C)(C)[CH]O + [CH2][SiH3]	324.4